Heats of reaction, computed (gas phase, 298.15 K, from a machine-learned potential, ±3 kJ/mol)

reaction	ΔH (kJ/mol)	Gibbs energy of reaction (kJ/mol)
CC(C)C=NC(=O)Cc1ccc([N+](=O)[O-])cc1 + 3 [H][H] = CC(C)C=NC(=O)Cc1ccc(N)cc1 + 2 O	-457	-445
CC(C)CC(=O)N=CC#N + C = C=NC(=O)CC(C)C + CC#N	-6	-10
CC=NC(=O)CCC + [H][H] = CCCC(=O)NCC	-133	-97
CC=NC(C)=O + ClCl = CC(=O)N=CCCl + Cl	-105	-103
CCC(=O)N=CC(=O)OC + ClCl = CCC(=O)N=CC(=O)OCCl + Cl	-108	-108
CCC(=O)N=CN + [H][H] = CCC(=O)NCN	-77	-43
CCC=NC(=O)CC#N + C = CC + CC=NC(=O)CC#N	15	11
CCC=NC(=O)CC(C)=O + C#N = CCC=NC(=O)CC(C)(O)C#N	-57	-4